Bond dissociation enthalpy by substituent (calculated, isolated molecules, 298.15 K, from a machine-learned potential, ±0.03 eV):

| substituent | molecule | product | bond dissociation enthalpy (eV) |
| --- | --- | --- | --- |
| phenyl | CS(=O)(=O)CCC(Cl)c1ccccc1 | CS(=O)(=O)C[CH]C(Cl)c1ccccc1 + [H] | 4.226 |
| methoxy | COC(Cl)CCS(C)(=O)=O | COC(Cl)[CH]CS(C)(=O)=O + [H] | 4.286 |
| H | CS(=O)(=O)CCCCl | CS(=O)(=O)C[CH]CCl + [H] | 4.239 |
| 4-fluorophenyl | CS(=O)(=O)CCC(Cl)c1ccc(F)cc1 | CS(=O)(=O)C[CH]C(Cl)c1ccc(F)cc1 + [H] | 4.285 |
| isopropenyl | C=C(C)C(Cl)CCS(C)(=O)=O | C=C(C)C(Cl)[CH]CS(C)(=O)=O + [H] | 4.254 |
| 4-methylphenyl | Cc1ccc(C(Cl)CCS(C)(=O)=O)cc1 | Cc1ccc(C(Cl)[CH]CS(C)(=O)=O)cc1 + [H] | 4.225 |
| fluoromethyl | CS(=O)(=O)CCC(Cl)CF | CS(=O)(=O)C[CH]C(Cl)CF + [H] | 4.221 |
| amino | CS(=O)(=O)CCC(N)Cl | CS(=O)(=O)C[CH]C(N)Cl + [H] | 4.268 |

| substituent | molecule | product | bond dissociation enthalpy (eV) |
| --- | --- | --- | --- |
| fluoro | FC1CCN(Cc2ccccc2)CC1 | FC1[CH]CN(Cc2ccccc2)CC1 + [H] | 4.395 |
| mercapto | SC1CCN(Cc2ccccc2)CC1 | SC1[CH]CN(Cc2ccccc2)CC1 + [H] | 4.410 |
| H | c1ccc(CN2CCCCC2)cc1 | [CH]1CCCN(Cc2ccccc2)C1 + [H] | 4.348 |
| dimethylamino | CN(C)C1CCN(Cc2ccccc2)CC1 | CN(C)C1[CH]CN(Cc2ccccc2)CC1 + [H] | 4.347 |
| chloro | ClC1CCN(Cc2ccccc2)CC1 | ClC1[CH]CN(Cc2ccccc2)CC1 + [H] | 4.316 |
| carbamoyl | NC(=O)C1CCN(Cc2ccccc2)CC1 | NC(=O)C1[CH]CN(Cc2ccccc2)CC1 + [H] | 4.393 |
| acetamido | CC(=O)NC1CCN(Cc2ccccc2)CC1 | CC(=O)NC1[CH]CN(Cc2ccccc2)CC1 + [H] | 4.372 |
| acetyl | CC(=O)C1CCN(Cc2ccccc2)CC1 | CC(=O)C1[CH]CN(Cc2ccccc2)CC1 + [H] | 4.363 |
| hydroxy | OC1CCN(Cc2ccccc2)CC1 | OC1[CH]CN(Cc2ccccc2)CC1 + [H] | 4.407 |
| cyclopropyl | c1ccc(CN2CCC(C3CC3)CC2)cc1 | [CH]1CN(Cc2ccccc2)CCC1C1CC1 + [H] | 4.360 |
| trifluoromethyl | FC(F)(F)C1CCN(Cc2ccccc2)CC1 | FC(F)(F)C1[CH]CN(Cc2ccccc2)CC1 + [H] | 4.398 |
| cyano | N#CC1CCN(Cc2ccccc2)CC1 | N#CC1[CH]CN(Cc2ccccc2)CC1 + [H] | 4.410 |
| methyl | CC1CCN(Cc2ccccc2)CC1 | CC1[CH]CN(Cc2ccccc2)CC1 + [H] | 4.360 |
| aminomethyl | NCC1CCN(Cc2ccccc2)CC1 | NCC1[CH]CN(Cc2ccccc2)CC1 + [H] | 4.352 |
| hydroxymethyl | OCC1CCN(Cc2ccccc2)CC1 | OCC1[CH]CN(Cc2ccccc2)CC1 + [H] | 4.358 |
| vinyl | C=CC1CCN(Cc2ccccc2)CC1 | C=CC1[CH]CN(Cc2ccccc2)CC1 + [H] | 4.368 |
| carboxy | O=C(O)C1CCN(Cc2ccccc2)CC1 | O=C(O)C1[CH]CN(Cc2ccccc2)CC1 + [H] | 4.382 |
| ethyl | CCC1CCN(Cc2ccccc2)CC1 | CCC1[CH]CN(Cc2ccccc2)CC1 + [H] | 4.354 |
| isopropyl | CC(C)C1CCN(Cc2ccccc2)CC1 | CC(C)C1[CH]CN(Cc2ccccc2)CC1 + [H] | 4.344 |
| methylsulfonyl | CS(=O)(=O)C1CCN(Cc2ccccc2)CC1 | CS(=O)(=O)C1[CH]CN(Cc2ccccc2)CC1 + [H] | 4.406 |

| substituent | molecule | product | bond dissociation enthalpy (eV) |
| --- | --- | --- | --- |
| aminomethyl | CCc1ccc(CN)cc1 | CCc1[c]cc(CN)cc1 + [H] | 4.872 |
| carboxy | CCc1ccc(C(=O)O)cc1 | CCc1[c]cc(C(=O)O)cc1 + [H] | 4.897 |
| carbamoyl | CCc1ccc(C(N)=O)cc1 | CCc1[c]cc(C(N)=O)cc1 + [H] | 4.887 |
| trifluoromethyl | CCc1ccc(C(F)(F)F)cc1 | CCc1[c]cc(C(F)(F)F)cc1 + [H] | 4.905 |
| hydroxymethyl | CCc1ccc(CO)cc1 | CCc1[c]cc(CO)cc1 + [H] | 4.873 |
| formyl | CCc1ccc(C=O)cc1 | CCc1[c]cc(C=O)cc1 + [H] | 4.896 |
| methylsulfonyl | CCc1ccc(S(C)(=O)=O)cc1 | CCc1[c]cc(S(C)(=O)=O)cc1 + [H] | 4.902 |
| methoxy | CCc1ccc(OC)cc1 | CCc1[c]cc(OC)cc1 + [H] | 4.868 |
| acetamido | CCc1ccc(NC(C)=O)cc1 | CCc1[c]cc(NC(C)=O)cc1 + [H] | 4.875 |
| chloro | CCc1ccc(Cl)cc1 | CCc1[c]cc(Cl)cc1 + [H] | 4.887 |
| isopropyl | CCc1ccc(C(C)C)cc1 | CCc1[c]cc(C(C)C)cc1 + [H] | 4.867 |
| cyclopropyl | CCc1ccc(C2CC2)cc1 | CCc1[c]cc(C2CC2)cc1 + [H] | 4.869 |
| ethynyl | C#Cc1ccc(CC)cc1 | C#Cc1c[c]c(CC)cc1 + [H] | 4.888 |
| H | CCc1ccccc1 | CCc1[c]cccc1 + [H] | 4.877 |
| bromo | CCc1ccc(Br)cc1 | CCc1[c]cc(Br)cc1 + [H] | 4.884 |
| acetyl | CCc1ccc(C(C)=O)cc1 | CCc1[c]cc(C(C)=O)cc1 + [H] | 4.881 |
| hydroxy | CCc1ccc(O)cc1 | CCc1[c]cc(O)cc1 + [H] | 4.878 |
| methylthio | CCc1ccc(SC)cc1 | CCc1[c]cc(SC)cc1 + [H] | 4.870 |
| ethyl | CCc1ccc(CC)cc1 | CCc1[c]cc(CC)cc1 + [H] | 4.870 |
| cyano | CCc1ccc(C#N)cc1 | CCc1[c]cc(C#N)cc1 + [H] | 4.908 |